# Bond lengths and angles, computed (gas phase, atoms numbered as in the SMILES, hydrogens last)

## CN(C)[C@@]1(/C=N\c2nnsc2NS(=O)(=O)C2CCC2)CC[C@H](F)N1

bond,length (Å)
C1-N2,1.453
N2-C3,1.453
N2-C4,1.462
C4-C5,1.532
C5=N6,1.276
N6-C7,1.394
C7:N8,1.362
N8:N9,1.287
N9:S10,1.685
S10:C11,1.698
C11-N12,1.390
N12-S13,1.657
S13=O14,1.424
S13=O15,1.427
S13-C16,1.763
C16-C17,1.542
C17-C18,1.547
C18-C19,1.546
C4-C20,1.558
C20-C21,1.534
C21-C22,1.512
C22-F23,1.424
C22-N24,1.399
N24-C4,1.457
C11:C7,1.376
C19-C16,1.545

angle,value (degrees)
C1-N2-C3,110.1
C1-N2-C4,113.0
C3-N2-C4,113.5
N2-C4-C5,108.5
N2-C4-C20,115.6
N2-C4-N24,110.0
C5-C4-C20,110.2
C5-C4-N24,109.6
C20-C4-N24,102.6
C4-C5-N6,129.1
C5-N6-C7,122.5
N6-C7-N8,124.7
N6-C7-C11,121.4
N8-C7-C11,113.6

## CC(=O)N[C@@H]1CCOC1

bond,length (Å)
C1-C2,1.509
C2=O3,1.220
C2-N4,1.358
N4-C5,1.450
C5-C6,1.532
C6-C7,1.539
C7-O8,1.435
O8-C9,1.420
C9-C5,1.515

angle,value (degrees)
C1-C2-O3,122.2
C1-C2-N4,115.8
O3-C2-N4,122.0
C2-N4-C5,121.1
N4-C5-C6,112.1
N4-C5-C9,108.9
C6-C5-C9,100.5
C5-C6-C7,102.9
C6-C7-O8,106.7
C7-O8-C9,107.2
O8-C9-C5,103.8